Dissociation curves, calculated (isolated molecules, molecules kept rigid in the shapes that they have in contact, zero with the same shapes far apart, ±0.004 eV)

F/C=C/P and methanol, CO, C···O

distance (Å): energy (eV)
2.84: -0.070
3.04: -0.155
3.24: -0.174
3.44: -0.163
3.64: -0.142
3.94: -0.107
4.24: -0.079
4.74: -0.047
5.24: -0.029
6.24: -0.012
7.24: -0.006
9.24: -0.002

2-pyridone, O=c1cccc[nH]1 and hydrogen peroxide, OO, O···H

1.32: -0.178
1.52: -0.578
1.72: -0.663
1.92: -0.619
2.12: -0.530
2.42: -0.392
2.72: -0.281
3.22: -0.162
3.72: -0.098
4.72: -0.041
5.72: -0.020
7.72: -0.008